Conformers, computed (gas phase, atoms numbered as in the SMILES, hydrogens last, ±0.004 eV)

O=C(c1cnon1)[C@H](B(O)O)c1nnnn1C#CCCO

conformer: shape, ΔE (eV)
1: O1-C2-C3-C4 1°; O1-C2-C8-B9 64°; C2-C8-B9-O10 -36°; C8-B9-O10-H24 -5°; C8-B9-O11-H25 177°; hydrogen bond O10-H···O1 2.22 Å, 0.000
2: O1-C2-C3-C4 -6°; O1-C2-C8-B9 105°; C2-C8-B9-O10 8°; C8-B9-O10-H24 176°; C8-B9-O11-H25 0°, 0.037
3: O1-C2-C3-C4 13°; O1-C2-C8-B9 22°; C2-C8-B9-O10 0°; C8-B9-O10-H24 -9°; C8-B9-O11-H25 -179°; hydrogen bond O10-H···O1 1.93 Å, 0.076
4: O1-C2-C3-C4 2°; O1-C2-C8-B9 -92°; C2-C8-B9-O10 -34°; C8-B9-O10-H24 -178°; C8-B9-O11-H25 176°, 0.225
5: O1-C2-C3-C4 5°; O1-C2-C8-B9 -6°; C2-C8-B9-O10 90°; C8-B9-O10-H24 -177°; C8-B9-O11-H25 180°, 0.236

O=C(c1cnon1)[C@H]1N[C@]2(C(F)(F)F)CSC[C@@H]2CS1

1: O1-C2-C3-C4 -8°; O1-C2-C8-N9 -28°; N9-C10-C11-F12 -176°, 0.000
2: O1-C2-C3-C4 -5°; O1-C2-C8-N9 -23°; N9-C10-C11-F12 -63°; hydrogen bond N9-H···O1 2.14 Å, 0.062
3: O1-C2-C3-C4 7°; O1-C2-C8-N9 -96°; N9-C10-C11-F12 63°, 0.072
4: O1-C2-C3-C4 1°; O1-C2-C8-N9 132°; N9-C10-C11-F12 -57°; hydrogen bond N9-H···N7 2.17 Å, 0.080

O=C(c1cnsc1)[C@H]1CC[C@]23CCS[C@H]2NCC[C@H]13

1: O1-C2-C3-C4 172°; O1-C2-C8-C9 -32°; C10 on C11 equatorial; C12 on C11 axial; S14 on C15 equatorial; C8 on C19 axial, 0.000
2: O1-C2-C3-C4 -2°; O1-C2-C8-C9 -106°; C10 on C11 equatorial; C12 on C11 axial; S14 on C15 equatorial; C8 on C19 axial, 0.008
3: O1-C2-C3-C4 2°; O1-C2-C8-C9 -109°; C10 on C11 axial; C12 on C11 equatorial; S14 on C15 axial; C8 on C19 equatorial, 0.046
4: O1-C2-C3-C4 176°; O1-C2-C8-C9 129°; C10 on C11 equatorial; C12 on C11 axial; S14 on C15 equatorial; C8 on C19 axial, 0.082
5: O1-C2-C3-C4 -7°; O1-C2-C8-C9 -24°, 0.114

O=C(c1cnsc1)[C@H]1CC[C@]23CCS[C@H]2NCC[C@@H]13

1: O1-C2-C3-C4 175°; O1-C2-C8-C9 -21°; C10 on C11 equatorial; C12 on C11 axial; S14 on C15 equatorial; C8 on C19 equatorial, 0.000
2: O1-C2-C3-C4 0°; O1-C2-C8-C9 -104°; C10 on C11 equatorial; C12 on C11 axial; S14 on C15 equatorial; C8 on C19 equatorial, 0.053
3: O1-C2-C3-C4 179°; O1-C2-C8-C9 -106°; C10 on C11 equatorial; C12 on C11 axial; S14 on C15 equatorial; C8 on C19 equatorial, 0.071
4: O1-C2-C3-C4 1°; O1-C2-C8-C9 -104°; C10 on C11 equatorial; C12 on C11 axial; S14 on C15 equatorial; C8 on C19 equatorial, 0.072
5: O1-C2-C3-C4 -2°; O1-C2-C8-C9 -24°, 0.086